## Calculated bond dissociation enthalpies of C=CCCCN (gas phase, 298.15 K, machine-learned potential, ±0.018 eV)

| bond | radicals formed | bond dissociation enthalpy (eV) |
| --- | --- | --- |
| C-H | [CH]=CCCCN + [H] (hydrogen atom) | 4.809 |
| C-H | C=[C]CCCN + [H] (hydrogen atom) | 4.656 |
| C-C | [CH]=C (vinyl radical) + [CH2]CCN | 4.347 |
| C-H | C=CC[CH]CN + [H] (hydrogen atom) | 4.307 |
| N-H | C=CCCC[NH] + [H] (hydrogen atom) | 4.299 |
| C-H | C=CCC[CH]N + [H] (hydrogen atom) | 3.987 |
| C-N | [CH2]CCC=C + [NH2] (amino radical) | 3.711 |
| C-H | C=C[CH]CCN + [H] (hydrogen atom) | 3.704 |
| C-C | [CH2]CC=C + [CH2]N | 3.565 |
| C-C | [CH2]C=C (allyl radical) + [CH2]CN | 3.245 |